Geometry (computed, isolated molecules, Å, at the energy minimum)

N#Cc1ccc([C@@H](CBr)N=O)cc1, C9H7BrN2O

20
N#Cc1ccc([C@@H](CBr)N=O)cc1 C9H7BrN2O
N -4.257 1.958 1.938
O 2.467 -2.395 0.749
H -3.185 -0.736 0.014
C 0.274 0.852 0.695
N 2.338 -1.224 0.517
C -0.869 1.435 1.219
C -2.117 0.863 0.967
H 2.510 0.868 -1.068
C 0.182 -0.306 -0.082
C -1.067 -0.878 -0.317
Br 3.697 -0.873 -2.373
C -3.301 1.468 1.505
H -0.803 2.328 1.823
H 1.501 0.285 -2.413
C 2.144 -0.010 -1.590
C -2.216 -0.297 0.199
H 1.239 1.290 0.902
C 1.419 -0.949 -0.648
H -1.140 -1.781 -0.906
H 1.183 -1.897 -1.132

Rotational constants (GHz): 1.787, 0.217, 0.210

N#Cc1ccc([C@@H](CN)N=O)cc1, C9H9N3O

22
N#Cc1ccc([C@@H](CN)N=O)cc1 C9H9N3O
C 0.552 1.377 -1.910
H -2.429 -0.164 0.462
H 1.880 -0.233 1.340
C 1.505 0.224 0.434
C -1.816 -0.568 1.268
C 0.274 -0.179 -0.083
O -1.036 -3.338 0.141
H 3.208 1.513 0.201
C -0.194 0.404 -1.262
C 2.256 1.201 -0.202
C -0.546 -1.200 0.646
N 3.169 3.609 -2.579
N -2.625 -1.440 2.086
H 0.030 -1.704 1.425
H -1.483 0.279 1.868
C 2.549 2.791 -2.042
H -1.138 0.086 -1.681
C 1.778 1.780 -1.378
H -2.998 -2.215 1.555
H 0.193 1.826 -2.824
H -2.090 -1.829 2.850
N -1.037 -2.219 -0.315

Rotational constants (GHz): 2.300, 0.356, 0.349

N#Cc1ccc(C[C@@H](CN)N=O)cc1, C10H11N3O

25
N#Cc1ccc(C[C@@H](CN)N=O)cc1 C10H11N3O
C -0.718 -0.256 0.381
C -2.864 3.387 0.501
H -2.258 -0.917 -0.961
N 1.703 -2.850 -1.096
H -3.511 1.213 -0.895
H 3.446 -1.339 0.276
C 0.061 -1.538 0.307
H 0.394 -1.464 -1.837
H 1.550 0.496 -0.987
H 0.666 -1.664 1.202
C -0.267 0.808 1.164
C 0.971 -1.558 -0.911
H 0.645 0.691 1.734
H 2.622 -0.598 -1.861
C -2.137 2.151 0.462
N -3.451 4.385 0.529
N 2.852 -0.518 0.275
C -0.967 2.005 1.210
H 3.470 0.281 0.311
C -2.601 1.095 -0.324
C -1.892 -0.096 -0.358
H -0.620 -2.387 0.249
H -0.618 2.825 1.819
O 1.478 -3.681 -0.252
C 2.046 -0.473 -0.940

Rotational constants (GHz): 1.872, 0.315, 0.291